## Isomers, calculated (gas phase, 298.15 K, machine-learned potential, ±0.4 kcal/mol)

### C5H7NO4S

| isomer | relative enthalpy (kcal/mol) |
| --- | --- |
| NC(=O)CC(=O)SCC(=O)O | 0.0 |
| O=C(O)CCC(=O)O/N=C\S | 47.2 |
| COC(=O)CC(=O)O/N=C\S | 60.8 |
| CC(=O)CC(=O)SC[N+](=O)[O-] | 92.3 |
| O=C(C[C@H]1CO1)SC[N+](=O)[O-] | 121.3 |

### C13H13NO3

| isomer | relative enthalpy (kcal/mol) |
| --- | --- |
| C=C/C=C/O[C@H](C=C)c1ccc([N+](=O)[O-])cc1 | 0.0 |
| C=C/C=C\O[C@H](C=C)c1ccc([N+](=O)[O-])cc1 | 0.5 |